# Isomers (computed, isolated molecules, 298.15 K, ±1.2 kJ/mol)

## C14H17NO2S2

isomer: enthalpy above the lowest of these (kJ/mol)
- O=C(Nc1cccc(C/C=C\S)c1)[C@H]1COCSC1: 0.0
- O=C(Nc1cccc(C/C=C/S)c1)[C@H]1COCSC1: 2.6

## C13H14

- C#CC/C=C(/C)Cc1ccccc1: 0.0
- C#CC/C=C(\C)Cc1ccccc1: 0.8

## C7H5N3

- c1cc2cncnc2cn1: 0.0
- N#CCc1ccc(C#N)[nH]1: 40.1
- C=Cc1cnc(C#N)nc1: 92.1
- C#Cc1cc(CC#N)n[nH]1: 209.6
- C#Cc1cc(CC#N)[nH]n1: 219.2